Calculated bond lengths and angles (isolated molecules, atoms numbered as in the SMILES, hydrogens last)

C#C/C=C\[C@H]1CO1:

| bond | length (Å) |
| --- | --- |
| C1#C2 | 1.208 |
| C2-C3 | 1.426 |
| C3=C4 | 1.341 |
| C4-C5 | 1.469 |
| C5-C6 | 1.467 |
| C6-O7 | 1.423 |
| O7-C5 | 1.437 |

| angle | value (degrees) |
| --- | --- |
| C1-C2-C3 | 178.6 |
| C2-C3-C4 | 123.9 |
| C3-C4-C5 | 124.2 |
| C4-C5-C6 | 120.3 |
| C4-C5-O7 | 115.3 |
| C6-C5-O7 | 58.7 |
| C5-C6-O7 | 59.6 |
| C6-O7-C5 | 61.7 |

CP(C)N1CC[C@H]2[C@H](/C(=N/O)NO)CO[C@H]2C1:

| bond | length (Å) |
| --- | --- |
| C1-P2 | 1.831 |
| P2-C3 | 1.842 |
| P2-N4 | 1.697 |
| N4-C5 | 1.454 |
| C5-C6 | 1.520 |
| C6-C7 | 1.525 |
| C7-C8 | 1.541 |
| C8-C9 | 1.498 |
| C9=N10 | 1.282 |
| N10-O11 | 1.419 |
| C9-N12 | 1.394 |
| N12-O13 | 1.420 |
| C8-C14 | 1.542 |
| C14-O15 | 1.426 |
| O15-C16 | 1.419 |
| C16-C17 | 1.516 |
| C17-N4 | 1.449 |
| C16-C7 | 1.525 |

| angle | value (degrees) |
| --- | --- |
| C1-P2-C3 | 98.0 |
| C1-P2-N4 | 101.5 |
| C3-P2-N4 | 104.5 |
| P2-N4-C5 | 118.0 |
| P2-N4-C17 | 122.7 |
| C5-N4-C17 | 112.3 |
| N4-C5-C6 | 109.5 |
| C5-C6-C7 | 111.0 |
| C6-C7-C8 | 111.3 |
| C6-C7-C16 | 111.7 |
| C8-C7-C16 | 100.9 |
| C7-C8-C9 | 111.1 |
| C7-C8-C14 | 102.4 |
| C9-C8-C14 | 114.0 |

CP(C)N1CC[C@H]2[C@H](/C(=N\O)NO)CO[C@H]2C1:

| bond | length (Å) |
| --- | --- |
| C1-P2 | 1.830 |
| P2-C3 | 1.842 |
| P2-N4 | 1.707 |
| N4-C5 | 1.460 |
| C5-C6 | 1.521 |
| C6-C7 | 1.525 |
| C7-C8 | 1.537 |
| C8-C9 | 1.495 |
| C9=N10 | 1.281 |
| N10-O11 | 1.404 |
| C9-N12 | 1.410 |
| N12-O13 | 1.436 |
| C8-C14 | 1.543 |
| C14-O15 | 1.429 |
| O15-C16 | 1.421 |
| C16-C17 | 1.526 |
| C17-N4 | 1.454 |
| C16-C7 | 1.525 |

| angle | value (degrees) |
| --- | --- |
| C1-P2-C3 | 98.1 |
| C1-P2-N4 | 101.1 |
| C3-P2-N4 | 104.5 |
| P2-N4-C5 | 116.1 |
| P2-N4-C17 | 121.5 |
| C5-N4-C17 | 110.8 |
| N4-C5-C6 | 110.2 |
| C5-C6-C7 | 112.6 |
| C6-C7-C8 | 115.5 |
| C6-C7-C16 | 113.8 |
| C8-C7-C16 | 100.7 |
| C7-C8-C9 | 114.9 |
| C7-C8-C14 | 103.1 |
| C9-C8-C14 | 114.7 |

CP(C)N1CC[C@H]2[C@H](C1)OC[C@@H]2/C(=N/O)NO:

| bond | length (Å) |
| --- | --- |
| C1-P2 | 1.840 |
| P2-C3 | 1.830 |
| P2-N4 | 1.706 |
| N4-C5 | 1.462 |
| C5-C6 | 1.531 |
| C6-C7 | 1.515 |
| C7-C8 | 1.513 |
| C8-C9 | 1.510 |
| C8-O10 | 1.413 |
| O10-C11 | 1.438 |
| C11-C12 | 1.543 |
| C12-C13 | 1.493 |
| C13=N14 | 1.283 |
| N14-O15 | 1.418 |
| C13-N16 | 1.395 |
| N16-O17 | 1.420 |
| C9-N4 | 1.461 |
| C12-C7 | 1.531 |

| angle | value (degrees) |
| --- | --- |
| C1-P2-C3 | 98.2 |
| C1-P2-N4 | 104.2 |
| C3-P2-N4 | 101.5 |
| P2-N4-C5 | 115.8 |
| P2-N4-C9 | 121.5 |
| C5-N4-C9 | 113.5 |
| N4-C5-C6 | 111.6 |
| C5-C6-C7 | 107.4 |
| C6-C7-C8 | 110.2 |
| C6-C7-C12 | 122.7 |
| C8-C7-C12 | 99.5 |
| C7-C8-C9 | 110.8 |
| C7-C8-O10 | 104.4 |
| C9-C8-O10 | 113.9 |

OCC=S:

| bond | length (Å) |
| --- | --- |
| O1-C2 | 1.395 |
| C2-C3 | 1.494 |
| C3=S4 | 1.613 |

| angle | value (degrees) |
| --- | --- |
| O1-C2-C3 | 114.8 |
| C2-C3-S4 | 124.3 |

COC(=O)/C=C/C(=O)CBr:

| bond | length (Å) |
| --- | --- |
| C1-O2 | 1.433 |
| O2-C3 | 1.340 |
| C3=O4 | 1.206 |
| C3-C5 | 1.482 |
| C5=C6 | 1.335 |
| C6-C7 | 1.487 |
| C7=O8 | 1.211 |
| C7-C9 | 1.510 |
| C9-Br10 | 1.942 |

| angle | value (degrees) |
| --- | --- |
| C1-O2-C3 | 114.4 |
| O2-C3-O4 | 124.1 |
| O2-C3-C5 | 110.7 |
| O4-C3-C5 | 125.2 |
| C3-C5-C6 | 120.3 |
| C5-C6-C7 | 120.7 |
| C6-C7-O8 | 122.7 |
| C6-C7-C9 | 116.8 |
| O8-C7-C9 | 120.5 |
| C7-C9-Br10 | 108.8 |